Reaction energies (calculated, isolated molecules, 298.15 K, from a machine-learned potential, ±2 kJ/mol)

reaction: reaction enthalpy (kJ/mol); ΔG (kJ/mol); log10 K
CC=C1C=CCCC1 = C=CC=C=CC + ethylene (C=C): 233.4; 174.3; -30.5
C=CC=C(Cl)CC = C=CC=C=CC + hydrogen chloride (Cl): 115.1; 68.7; -12.0
C=CC(Br)C(Br)=CCCN = C=CC=C=CCCN + bromine (BrBr): 151.0; 101.0; -17.7
C=CC=C=CCC(N)Cl + hydrogen chloride (Cl) = C=CC=C=CCCN + chlorine (ClCl): 151.7; 148.2; -26.0
CC#CCCC=CBr = CC#CCC=C=CBr + hydrogen ([H][H]): 178.3; 139.5; -24.4
CC#CCCC(Br)=CBr = CC#CCC=C=CBr + hydrogen bromide (Br): 123.5; 74.5; -13.1
CC(=O)CC=CCO = CC(=O)CC=C=CO + hydrogen ([H][H]): 166.3; 126.9; -22.2
CC(=O)CC=C(Br)C(O)Br = CC(=O)CC=C=CO + bromine (BrBr): 175.9; 128.4; -22.5
CC=CC(O)C(C)(C)C = CC=C=CC(C)(C)C + water (O): 86.9; 38.4; -6.7
CC=C1CC=CCC1C(C)(C)C = CC=C=CC(C)(C)C + 1,3-butadiene (C=CC=C): 192.9; 127.6; -22.4
CC(Br)C=CC1CCC1 = CC=C=CC1CCC1 + hydrogen bromide (Br): 119.7; 72.5; -12.7
CC(Cl)C=CC1CCC1 = CC=C=CC1CCC1 + hydrogen chloride (Cl): 111.3; 64.7; -11.3
CN(C)C=C=CCCl + hydrogen chloride (Cl) = CC=C=CN(C)C + chlorine (ClCl): 117.3; 115.0; -20.2
CC=C(Br)C(Br)N(C)C = CC=C=CN(C)C + bromine (BrBr): 177.9; 129.4; -22.7
CCC(Br)=COC(F)(F)F = CC=C=COC(F)(F)F + hydrogen bromide (Br): 122.7; 75.8; -13.3
CC(Br)C(Br)=COC(F)(F)F = CC=C=COC(F)(F)F + bromine (BrBr): 167.4; 116.6; -20.4